## Conformers (computed, isolated molecules, atoms numbered as in the SMILES, hydrogens last, ±0.1 kcal/mol)

### N#Cc1nnn(C(F)F)n1

{"conformer": "1", "shape": "N5-N6-C7-F8 -122°", "energy_above_the_lowest_kcal_per_mol": 0.00}
{"conformer": "2", "shape": "N5-N6-C7-F8 59°", "energy_above_the_lowest_kcal_per_mol": 0.65}

### N#Cc1nnn(CC(=O)c2ccccn2)c1O

{"conformer": "1", "shape": "N5-N6-C7-C8 83°; N6-C7-C8-O9 -121°; C7-C8-C10-C11 -171°; N6-C16-O17-H24 44°; hydrogen bond O17-H···N15 1.76 Å", "energy_above_the_lowest_kcal_per_mol": 0.00}
{"conformer": "2", "shape": "N5-N6-C7-C8 127°; N6-C7-C8-O9 25°; C7-C8-C10-C11 -180°; N6-C16-O17-H24 42°; hydrogen bond O17-H···O9 1.83 Å", "energy_above_the_lowest_kcal_per_mol": 1.66}

### N#Cc1nnnc(B(O)O)c1N

{"conformer": "1", "shape": "N6-C7-B8-O9 180°; C7-B8-O9-H13 -180°; C7-B8-O10-H14 0°; C7-C11-N12-H15 0°; hydrogen bond O10-H···N6 2.26 Å; hydrogen bond N12-H···O9 2.09 Å", "energy_above_the_lowest_kcal_per_mol": 0.00}
{"conformer": "2", "shape": "N6-C7-B8-O9 -1°; C7-B8-O9-H13 180°; C7-B8-O10-H14 180°; C7-C11-N12-H15 1°; hydrogen bond N12-H···O10 2.02 Å", "energy_above_the_lowest_kcal_per_mol": 9.00}

### N#Cc1nnnc(C#Cc2cnsc2OC(F)(F)F)c1N

{"conformer": "1", "shape": "S13-C14-O15-C16 40°; C14-O15-C16-F17 -62°; C7-C20-N21-H23 -177°", "energy_above_the_lowest_kcal_per_mol": 0.00}
{"conformer": "2", "shape": "S13-C14-O15-C16 41°; C14-O15-C16-F17 179°; C7-C20-N21-H23 -4°", "energy_above_the_lowest_kcal_per_mol": 0.00}
{"conformer": "3", "shape": "S13-C14-O15-C16 93°; C14-O15-C16-F17 62°; C7-C20-N21-H23 6°", "energy_above_the_lowest_kcal_per_mol": 0.08}
{"conformer": "4", "shape": "S13-C14-O15-C16 -155°; C14-O15-C16-F17 41°; C7-C20-N21-H23 4°", "energy_above_the_lowest_kcal_per_mol": 1.97}

### N#Cc1nnnc2c(/C=C/Cl)cccc12

{"conformer": "1", "shape": "C7-C8-C9-C10 -1°", "energy_above_the_lowest_kcal_per_mol": 0.00}
{"conformer": "2", "shape": "C7-C8-C9-C10 -155°", "energy_above_the_lowest_kcal_per_mol": 0.34}

### N#Cc1nnncc1NS(=O)(=O)[C@@H]1SCC[C@@H]2CCCC[C@@H]21

{"conformer": "1", "shape": "C7-C8-N9-S10 -36°; C8-N9-S10-O11 55°; N9-S10-C13-S14 -62°; S10 on C13 equatorial; C18 on C17 equatorial; C21 on C22 axial; C16 on C17 axial; C13 on C22 equatorial", "energy_above_the_lowest_kcal_per_mol": 0.00}
{"conformer": "2", "shape": "C7-C8-N9-S10 -32°; C8-N9-S10-O11 166°; N9-S10-C13-S14 44°; S10 on C13 equatorial; C18 on C17 equatorial; C21 on C22 axial; C16 on C17 axial; C13 on C22 equatorial", "energy_above_the_lowest_kcal_per_mol": 0.14}
{"conformer": "3", "shape": "C7-C8-N9-S10 55°; C8-N9-S10-O11 -170°; N9-S10-C13-S14 -70°; S10 on C13 equatorial; C18 on C17 equatorial; C21 on C22 axial; C16 on C17 axial; C13 on C22 equatorial", "energy_above_the_lowest_kcal_per_mol": 0.28}
{"conformer": "4", "shape": "C7-C8-N9-S10 35°; C8-N9-S10-O11 -180°; N9-S10-C13-S14 168°; S10 on C13 equatorial; C18 on C17 equatorial; C21 on C22 axial; C16 on C17 axial; C13 on C22 equatorial", "energy_above_the_lowest_kcal_per_mol": 1.98}
{"conformer": "5", "shape": "C7-C8-N9-S10 20°; C8-N9-S10-O11 -51°; N9-S10-C13-S14 -68°; S10 on C13 equatorial; C18 on C17 equatorial; C21 on C22 axial; C16 on C17 axial; C13 on C22 equatorial", "energy_above_the_lowest_kcal_per_mol": 3.19}